## Computed geometry (isolated molecules, Å, at the energy minimum)

19
C7H9NO2
H 1.466 -1.833 3.058
C 2.187 -1.169 2.580
C -0.229 0.576 0.267
O -1.388 -1.054 -1.001
H -2.115 -1.201 -1.612
C -0.834 1.048 -2.084
H 2.706 -1.754 1.820
C 0.452 -0.380 0.899
C -1.254 0.331 -0.788
H -0.723 2.118 -1.911
C 1.469 -0.020 1.929
H 2.896 -0.799 3.313
N -2.665 0.580 -3.891
O 1.703 1.136 2.218
H 0.123 0.649 -2.418
H -2.206 0.762 -0.456
H -0.029 1.610 0.525
H 0.277 -1.423 0.677
C -1.836 0.823 -3.123
SMILES: CC(=O)/C=C/[C@H](O)CC#N

19
C7H9NO2
H -0.557 -0.882 1.139
O -0.286 -1.585 -1.355
H -2.238 0.168 2.597
H -1.975 1.726 1.819
H 1.665 -2.287 -2.767
H -1.855 -0.729 -0.639
C 0.056 0.896 0.137
C -0.403 1.076 3.035
C 0.782 0.485 -0.912
H 1.526 1.151 -1.329
C -0.995 0.079 0.852
C -1.493 0.791 2.105
H 2.760 -1.230 -1.833
C 0.678 -0.857 -1.530
H 0.242 1.896 0.514
H 1.923 -0.588 -3.236
O -2.143 -0.123 0.058
N 0.485 1.295 3.741
C 1.829 -1.280 -2.398
SMILES: CC(=O)/C=C\[C@H](O)CC#N

30
C12H13FO3S
C -1.840 -1.400 0.544
H 1.047 -1.745 -4.166
C 1.186 0.641 -2.394
C -0.567 0.644 1.182
H -3.872 -0.975 0.196
O 2.549 -1.140 -1.068
H 1.511 1.485 -2.980
C -1.264 1.536 1.994
C -3.139 -1.686 0.554
H -0.532 1.590 -1.609
H -1.104 -2.109 0.906
C 1.304 -2.033 -3.151
H -2.114 0.533 -0.300
H 1.341 -0.271 0.780
C 0.066 0.686 -1.667
H 0.419 -2.199 -2.543
C 0.716 1.927 3.256
O -0.401 -0.386 -1.007
C -0.627 2.186 3.043
H 1.944 -2.913 -3.151
O 3.329 -0.411 -3.309
S 2.258 -0.744 -2.417
F 1.340 2.556 4.264
C -1.296 -0.087 0.080
C 1.437 1.051 2.465
H -3.504 -2.632 0.924
C 0.786 0.404 1.420
H -2.314 1.724 1.810
H -1.147 2.883 3.682
H 2.485 0.887 2.662
SMILES: C=C[C@H](O/C=C\S(C)(=O)=O)c1ccc(F)cc1

20
C7H10O3
H 1.438 -1.581 2.053
H 3.098 -0.941 1.984
C -0.629 0.906 -1.013
C -0.975 1.058 0.428
H -1.354 -0.250 -2.789
O 2.228 0.748 0.254
C -2.351 0.913 0.900
H -1.505 -1.108 -1.171
H -2.674 1.438 1.789
C 0.402 -0.089 -1.440
H -0.302 1.687 0.999
O -1.387 -0.120 1.126
H 1.100 0.189 -2.215
H -0.620 1.840 -1.559
C -1.032 -0.338 -1.764
H -3.120 0.660 0.182
O 0.947 -0.954 -0.471
C 2.287 -1.367 1.406
H 2.596 -2.302 0.944
C 1.854 -0.390 0.357
SMILES: CC(=O)O[C@H]1C[C@H]1[C@H]1CO1

20
C6H11NO2
H 0.749 -2.020 -1.257
H 1.824 1.485 -0.758
H -2.090 0.019 -0.024
H 1.131 1.473 1.543
H 0.345 -1.108 -2.724
N 0.313 0.049 -0.993
H -0.928 -1.534 -1.583
C -1.431 -0.432 0.720
C -1.696 0.234 2.053
H 2.415 -0.191 -0.738
H -1.646 -1.494 0.787
C 0.014 -0.067 0.420
C 0.111 -1.224 -1.668
O -0.751 1.185 2.273
H 1.889 0.563 -2.256
C 1.683 0.496 -1.190
H -0.179 2.086 0.501
C 0.138 1.271 1.153
H 0.682 -0.800 0.906
O -2.571 0.010 2.834
SMILES: CN(C)[C@H]1COC(=O)C1